Proton affinities of NC(=O)C(CCCl)CC1CC1 (computed, gas phase, 298.15 K, machine-learned potential, ±0.02 eV)

{"ion_formed": "NC(=[OH+])C(CCCl)CC1CC1", "atom": "O", "proton_affinity_ev": 9.268}